**Calculated bond lengths and angles (gas phase, atoms numbered as in the SMILES, hydrogens last)**

**O=C(O)CC(=O)CC(=O)c1ccc(F)cc1**

| bond | length (Å) |
| --- | --- |
| O1=C2 | 1.203 |
| C2-O3 | 1.343 |
| C2-C4 | 1.506 |
| C4-C5 | 1.514 |
| C5=O6 | 1.208 |
| C5-C7 | 1.518 |
| C7-C8 | 1.523 |
| C8=O9 | 1.216 |
| C8-C10 | 1.486 |
| C10:C11 | 1.396 |
| C11:C12 | 1.389 |
| C12:C13 | 1.382 |
| C13-F14 | 1.339 |
| C13:C15 | 1.387 |
| C15:C16 | 1.384 |
| C16:C10 | 1.398 |

| angle | value (degrees) |
| --- | --- |
| O1-C2-O3 | 123.2 |
| O1-C2-C4 | 125.7 |
| O3-C2-C4 | 111.1 |
| C2-C4-C5 | 111.3 |
| C4-C5-O6 | 121.6 |
| C4-C5-C7 | 116.5 |
| O6-C5-C7 | 121.9 |
| C5-C7-C8 | 108.8 |
| C7-C8-O9 | 119.6 |
| C7-C8-C10 | 118.9 |
| O9-C8-C10 | 121.4 |
| C8-C10-C11 | 122.2 |
| C8-C10-C16 | 118.1 |
| C11-C10-C16 | 119.7 |

**O=C(O)CC(=O)Cl**

| bond | length (Å) |
| --- | --- |
| O1=C2 | 1.199 |
| C2-O3 | 1.343 |
| C2-C4 | 1.508 |
| C4-C5 | 1.507 |
| C5=O6 | 1.183 |
| C5-Cl7 | 1.777 |

| angle | value (degrees) |
| --- | --- |
| O1-C2-O3 | 124.1 |
| O1-C2-C4 | 124.8 |
| O3-C2-C4 | 111.2 |
| C2-C4-C5 | 110.7 |
| C4-C5-O6 | 127.0 |
| C4-C5-Cl7 | 111.5 |
| O6-C5-Cl7 | 121.4 |